Geometry, calculated (isolated molecules, Å, at the energy minimum)

**CC(=O)C/N=C/COC(C)=O, C7H11NO3**

Rotational constants (GHz): 1.842, 0.651, 0.539

22
CC(=O)C/N=C/COC(C)=O C7H11NO3
N -0.957 0.438 0.406
O -1.207 3.158 -1.870
H 2.369 -0.510 1.574
C -1.522 1.692 -0.043
H -1.171 -2.600 -0.227
C -1.162 -1.957 0.654
H 0.817 0.878 -1.533
C 1.132 -1.686 0.334
H -2.552 1.611 -0.403
H -1.805 -2.395 1.416
C 2.430 -1.457 1.041
C -0.690 2.336 -1.148
H -1.507 2.395 0.794
H 3.236 -1.424 0.317
H -2.682 -0.572 -0.142
O 0.137 -1.907 1.220
C -1.667 -0.599 0.272
O 0.966 -1.678 -0.858
H 2.604 -2.241 1.773
C 0.751 1.933 -1.265
H 1.237 2.549 -2.015
H 1.244 2.037 -0.299

**CC(=O)C/N=C\COC(C)=O, C7H11NO3**

Rotational constants (GHz): 2.423, 0.554, 0.531

22
CC(=O)C/N=C\COC(C)=O C7H11NO3
C -1.130 -0.674 -0.891
O -1.783 -0.348 1.395
C -0.845 -1.010 2.101
H -2.045 -1.020 3.862
H 1.916 -0.644 -1.925
H -2.021 -1.268 -1.085
H -2.120 -2.497 2.914
H -0.667 -2.153 3.879
H 1.382 -0.154 -0.323
C 2.309 1.947 -2.167
H 2.176 3.022 -2.228
H -0.364 0.843 0.464
O 0.323 -1.020 1.805
C -1.453 -1.716 3.274
H 3.069 1.697 -1.427
N -0.110 -0.928 -1.603
O -0.057 1.865 -1.889
H -2.050 1.050 -0.037
C 1.001 1.283 -1.829
H 2.656 1.568 -3.129
C 1.099 -0.168 -1.383
C -1.285 0.325 0.223